# Computed vibrations (isolated molecules, harmonic)

## C[S@@](=O)[C@H]1C(=O)N[C@@H]1[Si](C)(C)C, C7H15NO2SSi

Vibrational wavenumbers, cm⁻¹: 28, 42, 66, 80, 111, 133, 140, 149, 165, 172, 189, 192, 212, 231, 243, 303, 317, 328, 377, 401, 525, 589, 624, 668, 681, 702, 706, 714, 754, 774, 795, 854, 869, 873, 882, 929, 963, 975, 989, 1049, 1107, 1150, 1157, 1220, 1255, 1292, 1294, 1300, 1303, 1337, 1374, 1457, 1458, 1459, 1460, 1469, 1472, 1472, 1476, 1837, 3021, 3026, 3029, 3029, 3037, 3095, 3107, 3110, 3112, 3113, 3114, 3115, 3144, 3159, 3622
Zero-point energy: 134.3 kcal/mol
Entropy at 298.15 K (vibrations below 60 cm^-1 counted as 60): 538.6 J/(mol K)
Rotational constants (GHz): 1.036, 0.503, 0.400

## C[S@@](=O)[C@H]1C(=O)N[C@H]1[Si](C)(C)C, C7H15NO2SSi

Vibrational wavenumbers, cm⁻¹: 43, 65, 80, 102, 117, 143, 153, 160, 169, 183, 193, 209, 225, 240, 248, 285, 322, 356, 378, 413, 530, 572, 634, 648, 687, 704, 708, 710, 757, 768, 789, 838, 870, 871, 882, 935, 965, 973, 986, 1054, 1105, 1137, 1186, 1208, 1274, 1289, 1289, 1294, 1299, 1336, 1375, 1456, 1460, 1462, 1465, 1468, 1472, 1475, 1481, 1836, 3006, 3024, 3027, 3029, 3037, 3103, 3104, 3107, 3108, 3110, 3124, 3130, 3144, 3160, 3620
Zero-point energy: 134.6 kcal/mol
Entropy at 298.15 K (vibrations below 60 cm^-1 counted as 60): 528.6 J/(mol K)
Rotational constants (GHz): 1.016, 0.585, 0.437

## C=C(C)C(=O)CC(=O)c1ccc(N)cc1, C12H13NO2

Vibrational wavenumbers, cm⁻¹: 20, 50, 68, 81, 110, 147, 174, 181, 262, 282, 315, 340, 357, 381, 393, 419, 460, 472, 493, 511, 546, 594, 620, 646, 671, 706, 730, 758, 831, 835, 850, 866, 946, 964, 975, 982, 996, 1017, 1028, 1049, 1074, 1088, 1113, 1149, 1191, 1209, 1275, 1313, 1324, 1342, 1368, 1373, 1419, 1457, 1472, 1481, 1483, 1502, 1560, 1625, 1651, 1671, 1682, 1711, 1728, 3049, 3084, 3118, 3139, 3146, 3152, 3176, 3179, 3207, 3210, 3247, 3584, 3692
Zero-point energy: 142.1 kcal/mol
Entropy at 298.15 K (vibrations below 60 cm^-1 counted as 60): 499.7 J/(mol K)
Rotational constants (GHz): 1.121, 0.340, 0.300